Computed positions (Å) and forces (eV/Å, ±0.009), distorted molecules. Atoms in the order of the SMILES, hydrogens last

**C[S@@](=O)[C@@H](Cl)CCF**

Energy above the relaxed shape: 0.268 eV

16
positions, forces
C -2.633 -0.121 -0.138 -2.995 -2.629 -2.226
S -1.230 -1.102 -0.578 0.474 0.225 0.123
O -0.976 -0.891 -2.023 -0.115 -0.009 0.124
C -0.056 0.008 0.281 0.338 -0.178 -0.057
Cl -0.293 -0.193 2.034 0.017 -0.003 -0.002
C 1.352 -0.352 -0.143 0.043 0.069 0.064
C 2.388 0.586 0.430 0.018 -0.021 -0.052
F 2.112 1.883 0.019 -0.006 0.012 -0.003
H -2.617 0.820 -0.615 0.331 1.158 -0.248
H -3.537 -0.706 -0.657 1.821 1.187 1.039
H -2.857 -0.137 0.891 0.086 0.217 1.205
H -0.300 1.036 0.022 -0.013 -0.022 -0.007
H 1.382 -0.315 -1.233 -0.002 0.002 0.008
H 1.583 -1.371 0.171 0.001 -0.008 0.001
H 3.381 0.328 0.068 0.007 0.004 0.008
H 2.381 0.579 1.518 -0.002 -0.002 0.024

**C=C/C=N/C(=O)C[N+](=O)[O-]**

Energy above the relaxed shape: 8.881 eV

16
positions, forces
C 2.326 -0.513 -2.153 7.559 -4.025 -6.945
C 1.144 -0.646 -1.865 -10.828 -4.529 1.482
C 0.480 0.224 -1.032 -4.596 0.363 6.207
N -0.715 -0.026 -0.203 7.178 -5.131 -8.668
C -1.066 0.955 0.454 -5.871 8.091 4.089
O -1.221 2.134 0.093 0.965 -1.019 0.279
C -1.866 0.557 1.841 3.120 -23.721 -21.446
N -1.031 -0.477 2.116 7.596 -2.753 7.683
O 0.341 -0.298 2.258 -4.478 0.466 -1.657
O -1.458 -1.459 2.695 -0.979 -0.716 -1.034
H 2.650 -1.335 -3.043 -0.248 2.088 2.735
H 3.052 0.201 -2.019 1.031 1.820 0.852
H 0.376 -1.591 -2.061 2.556 2.195 -0.258
H 1.092 0.953 -0.561 0.242 1.321 -0.070
H -2.014 1.195 2.250 -4.545 23.306 16.450
H -2.804 -0.109 1.557 1.296 2.244 0.300

**CN(C)[C@H]1C=C[C@@H]([N+](=O)[O-])C=C1**

Energy above the relaxed shape: 0.349 eV

24
positions, forces
C 0.877 0.106 1.778 0.020 -0.035 -0.011
N 1.717 -0.020 0.595 -0.084 0.250 -0.025
C 2.606 -1.159 0.716 2.880 4.805 -0.694
C 0.941 -0.040 -0.652 0.039 -0.042 0.028
C -0.116 -1.110 -0.700 0.011 0.059 -0.021
C -1.411 -0.871 -0.896 -0.021 -0.013 -0.005
C -1.948 0.509 -1.111 0.025 0.029 0.014
N -2.985 0.750 -0.016 0.031 -0.012 -0.009
O -4.076 0.233 -0.188 -0.020 0.001 0.006
O -2.653 1.400 0.960 -0.011 0.003 -0.001
C -0.914 1.582 -1.085 0.004 -0.034 0.008
C 0.378 1.325 -0.895 -0.035 0.019 -0.008
H 0.290 -0.801 1.982 -0.017 0.011 0.022
H 0.185 0.938 1.662 -0.007 0.002 -0.004
H 1.514 0.301 2.639 -0.004 0.000 -0.006
H 3.237 -1.230 -0.169 0.060 0.093 0.007
H 2.141 -2.000 0.831 -2.951 -5.215 0.702
H 3.249 -1.016 1.582 0.083 0.105 -0.007
H 1.671 -0.249 -1.442 -0.008 0.006 -0.001
H 0.211 -2.132 -0.560 0.010 -0.037 0.011
H -2.136 -1.674 -0.912 -0.002 -0.004 0.003
H -2.550 0.545 -2.018 -0.008 -0.005 -0.007
H -1.259 2.596 -1.233 0.002 0.011 -0.002
H 1.096 2.134 -0.882 0.007 0.000 -0.002

**C[C@@H](O)[C@H](O)OC(F)(F)F**

Energy above the relaxed shape: 1.552 eV

17
positions, forces
C 2.183 -0.189 0.682 0.040 -0.009 0.040
C 0.774 0.346 0.719 0.157 -0.017 0.062
O 0.838 1.747 0.481 -0.075 -0.122 -0.069
C -0.098 -0.277 -0.362 1.359 0.662 0.251
O 0.327 0.054 -1.626 -0.069 -0.095 -0.008
O -1.421 0.259 -0.106 2.556 -0.636 -0.253
C -2.230 -0.643 -0.527 -8.876 4.354 1.693
F -3.573 0.152 -0.239 1.769 -0.984 -0.347
F -2.496 -1.660 0.211 1.501 -1.919 0.286
F -2.424 -0.841 -1.767 1.558 -1.227 -1.690
H 2.638 0.004 -0.287 -0.001 0.004 -0.001
H 2.778 0.297 1.452 -0.016 -0.019 -0.019
H 2.188 -1.264 0.861 0.003 0.013 -0.002
H 0.311 0.147 1.688 -0.011 -0.008 0.005
H -0.034 2.116 0.647 -0.001 0.057 0.031
H -0.137 -1.361 -0.287 0.095 -0.078 0.019
H 0.600 0.979 -1.590 0.010 0.023 0.000

**CSc1cccc(C(=O)O)c1**

Energy above the relaxed shape: 0.503 eV

19
positions, forces
C -2.974 0.693 1.119 -0.984 0.053 0.437
S -2.165 -0.752 1.728 1.147 -0.310 -0.394
C -0.609 -0.701 0.794 -1.530 -3.940 4.377
C 0.295 -1.779 1.167 -0.167 3.703 -3.403
C 1.480 -1.789 0.479 1.687 -1.434 0.672
C 1.872 -0.803 -0.432 -1.935 0.498 0.367
C 0.943 0.213 -0.684 1.268 0.100 -0.290
C 1.256 1.319 -1.621 -0.165 0.097 -0.736
O 0.513 2.211 -1.951 -0.260 0.010 0.424
O 2.469 1.200 -2.175 0.866 0.478 -0.568
C -0.289 0.255 -0.039 0.437 2.604 -2.201
H -3.927 0.720 1.665 0.159 -0.001 -0.254
H -3.179 0.601 0.064 -0.029 0.165 -0.289
H -2.453 1.603 1.365 0.323 0.277 -0.078
H 0.047 -2.508 1.825 -0.814 -1.899 1.889
H 2.204 -2.602 0.717 -0.586 0.679 -0.288
H 2.804 -0.836 -0.924 0.749 -0.003 -0.380
H 2.600 1.953 -2.799 -0.372 -0.743 0.725
H -0.943 1.102 -0.252 0.206 -0.335 -0.010

**CC(=O)/C=C(/O)c1ccncc1**

Energy above the relaxed shape: 0.944 eV

21
positions, forces
C 2.958 1.700 -1.120 -0.021 -0.006 -0.017
C 1.761 0.863 -0.737 0.009 0.028 0.011
O 1.445 -0.117 -1.386 -0.039 -0.017 0.010
C 1.046 1.323 0.465 0.010 0.011 -0.010
C -0.048 0.748 0.995 -0.010 -0.001 0.046
O -0.502 1.234 2.181 0.031 0.021 -0.024
C -0.835 -0.381 0.451 0.156 -0.578 1.035
C -1.102 -1.487 1.254 1.027 1.361 0.552
C -1.899 -2.506 0.744 3.918 -0.594 9.080
N -2.384 -2.481 -0.324 -5.197 1.197 -12.615
C -2.194 -1.405 -1.225 0.788 -0.396 2.206
C -1.397 -0.344 -0.819 -0.762 -0.546 -1.063
H 2.656 2.737 -1.270 0.004 -0.002 0.002
H 3.403 1.306 -2.028 0.001 0.002 0.007
H 3.691 1.688 -0.313 0.008 0.001 0.012
H 1.458 2.168 1.000 -0.003 -0.010 -0.001
H -1.347 0.822 2.380 -0.005 -0.024 0.001
H -0.678 -1.574 2.245 0.043 0.079 0.011
H -2.104 -3.387 1.340 0.163 -0.098 0.494
H -2.649 -1.397 -2.206 -0.132 -0.456 0.262
H -1.210 0.489 -1.481 0.013 0.027 0.004

**C=C(CO/C=C\c1ccco1)OC**

Energy above the relaxed shape: 11.005 eV

25
positions, forces
C -0.674 0.609 1.667 -2.368 -6.557 4.628
C -0.673 1.907 1.452 9.936 -23.948 -16.991
C 0.106 1.986 -0.040 1.453 0.505 -0.286
O 0.411 0.716 -0.781 -3.249 1.931 -0.127
C -0.787 0.211 -1.527 3.083 6.403 4.943
C -0.675 -0.994 -1.834 3.346 -5.012 -1.451
C 0.490 -1.928 -1.836 0.530 7.070 3.574
C 1.767 -1.870 -1.170 -2.069 2.255 -2.054
C 2.374 -3.020 -1.573 1.131 -2.753 2.482
C 1.263 -3.759 -2.147 13.246 -8.274 0.392
O 0.408 -3.019 -2.459 -10.269 2.759 -3.456
O -0.926 2.843 1.899 -5.308 22.631 11.448
C -1.512 2.711 3.179 6.945 7.090 2.067
H -1.299 0.266 2.841 2.007 0.642 -3.487
H -0.301 -0.517 1.036 -1.176 4.544 1.854
H -0.555 2.658 -0.646 0.822 -0.437 0.094
H 1.200 2.394 0.058 -2.283 -0.238 0.082
H -1.648 0.886 -1.475 0.398 -0.515 -0.423
H -1.466 -1.238 -2.375 -3.417 -2.155 -2.344
H 2.273 -0.955 -0.906 -0.447 -0.073 0.703
H 3.409 -3.270 -1.058 -2.347 -0.209 -1.760
H 1.522 -4.628 -2.800 -1.000 0.475 0.780
H -1.488 3.678 3.598 -1.992 1.503 -0.221
H -0.933 2.334 3.959 2.107 -1.874 0.430
H -2.176 2.120 3.010 -9.081 -5.762 -0.877

**CCc1ccc([S@@](C)=O)cc1**

Energy above the relaxed shape: 1.802 eV

23
positions, forces
C -0.444 0.866 3.192 -0.579 5.355 6.236
C -0.180 1.787 2.114 0.438 -0.210 -2.697
C -0.078 0.810 0.975 0.264 0.419 -1.302
C -1.218 0.426 0.264 0.026 -0.057 -0.074
C -1.140 -0.518 -0.752 0.016 -0.005 0.052
C 0.095 -1.073 -1.070 -0.005 -0.002 -0.005
S 0.232 -2.293 -2.371 -0.012 0.008 -0.017
C 0.153 -1.119 -3.735 0.000 0.005 0.010
O 1.622 -2.803 -2.348 0.009 -0.001 0.002
C 1.239 -0.720 -0.371 -0.042 -0.005 0.050
C 1.144 0.223 0.647 -0.012 -0.030 -0.051
H -1.403 0.527 3.384 -1.682 -1.300 -0.539
H 0.326 0.369 3.672 1.530 -1.606 0.007
H -0.537 1.795 4.257 0.169 -2.243 -2.230
H -0.970 2.508 1.904 -0.095 -0.166 0.280
H 0.752 2.348 2.192 -0.039 -0.171 0.290
H -2.174 0.868 0.512 -0.030 0.022 0.001
H -2.031 -0.817 -1.289 -0.006 -0.002 0.000
H 0.248 -1.693 -4.653 -0.003 -0.012 -0.007
H -0.803 -0.599 -3.707 0.004 -0.002 -0.003
H 0.982 -0.423 -3.629 0.001 -0.002 0.002
H 2.177 -1.190 -0.631 0.025 -0.007 -0.008
H 2.032 0.509 1.195 0.023 0.010 0.000